**Bond dissociation enthalpies (calculated, isolated molecules, 298.15 K, some bonds left out, ±0.5 kcal/mol)**

**Cc1ccc(C(CS(C)=O)N=O)cc1**

| bond | radicals formed | bond dissociation enthalpy (kcal/mol) |
| --- | --- | --- |
| C-H | Cc1[c]cc(C(CS(C)=O)N=O)cc1 + [H] (hydrogen atom) | 112.1 |
| C-H | Cc1c[c]c(C(CS(C)=O)N=O)cc1 + [H] (hydrogen atom) | 111.9 |
| C-C | [CH3] (methyl radical) + CS(=O)CC(N=O)c1cc[c]cc1 | 103.0 |
| C-H | [CH2]S(=O)CC(N=O)c1ccc(C)cc1 + [H] (hydrogen atom) | 101.5 |
| C-H | Cc1ccc(C([CH]S(C)=O)N=O)cc1 + [H] (hydrogen atom) | 98.4 |
| C-H | [CH2]c1ccc(C(CS(C)=O)N=O)cc1 + [H] (hydrogen atom) | 89.4 |
| C-C | Cc1cc[c]cc1 + CS(=O)C[CH]N=O | 71.6 |
| C-H | Cc1ccc([C](CS(C)=O)N=O)cc1 + [H] (hydrogen atom) | 64.1 |
| C-C | Cc1ccc([CH]N=O)cc1 + [CH2]S(C)=O | 56.0 |
| C-S | Cc1ccc(C(C[S]=O)N=O)cc1 + [CH3] (methyl radical) | 54.2 |
| C-N | Cc1ccc([CH]CS(C)=O)cc1 + [N]=O | 25.4 |

**CC(=O)c1ccnc(F)c1**

| bond | radicals formed | bond dissociation enthalpy (kcal/mol) |
| --- | --- | --- |
| C-F | CC(=O)c1c[c]ncc1 + [F] (fluorine atom) | 126.1 |
| C-H | CC(=O)c1[c]c(F)ncc1 + [H] (hydrogen atom) | 114.2 |
| C-H | CC(=O)c1[c]cnc(F)c1 + [H] (hydrogen atom) | 114.2 |
| C-H | CC(=O)c1c[c]nc(F)c1 + [H] (hydrogen atom) | 109.0 |
| C-H | [CH2]C(=O)c1ccnc(F)c1 + [H] (hydrogen atom) | 96.5 |
| C-C | C[C]=O (acetyl radical) + Fc1c[c]ccn1 | 96.3 |
| C-C | [CH3] (methyl radical) + O=[C]c1ccnc(F)c1 | 86.5 |

**c1ccc(-c2ccc(-c3ccccc3)nn2)cc1**

| bond | radicals formed | bond dissociation enthalpy (kcal/mol) |
| --- | --- | --- |
| C-C | [c]1ccccc1 (phenyl radical) + [c]1ccc(-c2ccccc2)nn1 | 116.1 |
| C-H | [c]1ccc(-c2ccc(-c3ccccc3)nn2)cc1 + [H] (hydrogen atom) | 112.8 |
| C-H | [c]1cccc(-c2ccc(-c3ccccc3)nn2)c1 + [H] (hydrogen atom) | 112.6 |
| C-H | [c]1ccccc1-c1ccc(-c2ccccc2)nn1 + [H] (hydrogen atom) | 111.3 |
| C-H | [c]1cc(-c2ccccc2)nnc1-c1ccccc1 + [H] (hydrogen atom) | 110.0 |

**CC(C)(C)c1ncccc1C1CC1**

| bond | radicals formed | bond dissociation enthalpy (kcal/mol) |
| --- | --- | --- |
| C-H | CC(C)(C)c1nc[c]cc1C1CC1 + [H] (hydrogen atom) | 113.1 |
| C-H | CC(C)(C)c1ncc[c]c1C1CC1 + [H] (hydrogen atom) | 109.9 |
| C-H | CC(C)(C)c1ncccc1C1[CH]C1 + [H] (hydrogen atom) | 107.6 |
| C-H | CC(C)(C)c1n[c]ccc1C1CC1 + [H] (hydrogen atom) | 106.3 |
| C-C | CC(C)(C)c1[c]cccn1 + [CH]1CC1 | 105.0 |
| C-H | [CH2]C(C)(C)c1ncccc1C1CC1 + [H] (hydrogen atom) | 99.0 |
| C-H | CC(C)(C)c1ncccc1[C]1CC1 + [H] (hydrogen atom) | 95.8 |
| C-C | C[C](C)C (tert-butyl radical) + [c]1ncccc1C1CC1 | 87.9 |
| C-C | [CH3] (methyl radical) + C[C](C)c1ncccc1C1CC1 | 74.6 |

**CS(=O)(=O)N1CC(C(N)=O)CC1=O**

| bond | radicals formed | bond dissociation enthalpy (kcal/mol) |
| --- | --- | --- |
| N-H | CS(=O)(=O)N1CC(C([NH])=O)CC1=O + [H] (hydrogen atom) | 113.4 |
| C-H | [CH2]S(=O)(=O)N1CC(C(N)=O)CC1=O + [H] (hydrogen atom) | 105.0 |
| C-N | CS(=O)(=O)N1CC([C]=O)CC1=O + [NH2] (amino radical) | 100.2 |
| C-H | CS(=O)(=O)N1CC(C(N)=O)[CH]C1=O + [H] (hydrogen atom) | 94.7 |
| C-H | CS(=O)(=O)N1[CH]C(C(N)=O)CC1=O + [H] (hydrogen atom) | 94.5 |
| C-H | CS(=O)(=O)N1C[C](C(N)=O)CC1=O + [H] (hydrogen atom) | 92.4 |
| C-C | CS(=O)(=O)N1C[CH]CC1=O + N[C]=O | 84.8 |
| C-S | [CH3] (methyl radical) + NC(=O)C1CC(=O)N([S](=O)=O)C1 | 77.8 |
| N-S | C[S](=O)=O + NC(=O)C1C[N]C(=O)C1 | 76.4 |

**CP(C)c1nnno1**

| bond | radicals formed | bond dissociation enthalpy (kcal/mol) |
| --- | --- | --- |
| C-H | [CH2]P(C)c1nnno1 + [H] (hydrogen atom) | 99.1 |
| C-P | [CH3] (methyl radical) + C[P]c1nnno1 | 73.2 |

**OCc1c[nH]c(F)n1**

| bond | radicals formed | bond dissociation enthalpy (kcal/mol) |
| --- | --- | --- |
| C-F | OCc1c[nH][c]n1 + [F] (fluorine atom) | 129.4 |
| C-H | OCc1[c][nH]c(F)n1 + [H] (hydrogen atom) | 121.2 |
| C-C | [CH2]O + Fc1n[c]c[nH]1 | 107.0 |
| O-H | [O]Cc1c[nH]c(F)n1 + [H] (hydrogen atom) | 105.6 |
| N-H | OCC1=C[N]C(F)=N1 + [H] (hydrogen atom) | 88.4 |
| C-H | O[CH]c1c[nH]c(F)n1 + [H] (hydrogen atom) | 82.9 |
| C-O | [OH] (hydroxyl radical) + [CH2]c1c[nH]c(F)n1 | 82.5 |

**C=CN1CCN(SC)CC1**

| bond | radicals formed | bond dissociation enthalpy (kcal/mol) |
| --- | --- | --- |
| C-H | [CH]=CN1CCN(SC)CC1 + [H] (hydrogen atom) | 112.4 |
| C-H | C=[C]N1CCN(SC)CC1 + [H] (hydrogen atom) | 107.3 |
| C-N | [CH]=C (vinyl radical) + CSN1CC[N]CC1 | 97.3 |
| C-H | [CH2]SN1CCN(C=C)CC1 + [H] (hydrogen atom) | 94.2 |
| C-H | C=CN1C[CH]N(SC)CC1 + [H] (hydrogen atom) | 93.8 |
| C-H | C=CN1[CH]CN(SC)CC1 + [H] (hydrogen atom) | 93.1 |
| N-S | C=CN1CC[N]CC1 + C[S] | 62.6 |
| C-S | C=CN1CCN([S])CC1 + [CH3] (methyl radical) | 58.4 |